Tautomeric equilibria, computed (isolated molecules, 298.15 K, machine-learned potential, ±0.4 kcal/mol)

tautomer A	tautomer B	ΔH (A to B) (kcal/mol)	ΔG (A to B) (kcal/mol)
Nc1cc(C(=O)O)no1	N=c1cc(C(=O)O)[nH]o1	17.2	17.2
Nc1cc(C(=O)O)no1	N=C1CC(C(=O)O)=NO1	10.5	10.5
C=COC(C=CCF)[N+](=O)[O-]	C=COC(C=CCF)=[N+]([O-])O	10.2	9.8
C=CC([SiH3])CC(C=C)C=O	C=CC(=CO)CC([SiH3])C=C	3.7	4.9